Calculated bonds broken and formed (isolated molecules, 298.15 K, bond dissociation enthalpies in kJ/mol, ±2 kJ/mol):

C#CCCCCC(C)C + F → C#CCF + CCCC(C)C
Broken: C-C in C#CCCCCC(C)C 328.9, F-H in F 570.3
Formed: C-F in C#CCF 407.9, C-H in CCCC(C)C 424.0
ΔH = 899.2 - 831.9 = 67.3 kJ/mol

FC(F)(F)c1ccc(C2COOO2)cc1 + ClCl → FC(F)(F)c1ccc(C2COOO2)c(Cl)c1 + Cl
Broken: C-H in FC(F)(F)c1ccc(C2COOO2)cc1 475.5, Cl-Cl in ClCl 242.0
Formed: C-Cl in FC(F)(F)c1ccc(C2COOO2)c(Cl)c1 404.8, H-Cl in Cl 431.1
ΔH = 717.5 - 835.9 = -118.4 kJ/mol

CC(=O)OCC(N)CCl + [H][H] → CC(=O)OCC(C)N + Cl
Broken: C-Cl in CC(=O)OCC(N)CCl 358.3, H-H in [H][H] 435.4
Formed: C-H in CC(=O)OCC(C)N 429.0, Cl-H in Cl 431.1
ΔH = 793.7 - 860.1 = -66.4 kJ/mol

N#Cc1cc(C#N)ncn1 + ClCl → Cl + N#Cc1cc(C#N)nc(Cl)n1
Broken: H-C in N#Cc1cc(C#N)ncn1 463.8, Cl-Cl in ClCl 242.0
Formed: H-Cl in Cl 431.1, C-Cl in N#Cc1cc(C#N)nc(Cl)n1 390.1
ΔH = 705.8 - 821.2 = -115.4 kJ/mol